**Bonds broken and formed (computed, isolated molecules, 298.15 K, bond dissociation enthalpies in kJ/mol, machine-learned potential, ±1.8 kJ/mol)**

CCSC + OO (hydrogen peroxide) -> CSCO + CO (methanol); broken C-C in CCSC 342.5, O-O in OO (hydrogen peroxide) 209.5; formed C-O in CSCO 368.4, C-O in CO (methanol) 384.1; ΔH 552.0 - 752.5 = -200.5 kJ/mol